Relaxed molecules: calculated positions (Å); atoms in the order of the SMILES, hydrogens last

atom x y z
C1 -1.210 -1.665 1.655
C2 -0.076 -0.984 1.494
C3 0.748 -1.027 0.252
C4 2.187 -1.446 0.532
S5 0.860 0.629 -0.529
C6 -0.812 0.910 -0.818
C7 -1.384 1.961 -1.422
N8 -0.617 3.055 -1.938
O9 -1.233 3.955 -2.498
O10 0.603 3.023 -1.789
H11 -1.774 -1.609 2.574
H12 -1.594 -2.309 0.873
H13 0.295 -0.346 2.288
H14 0.298 -1.706 -0.473
H15 2.655 -0.758 1.237
H16 2.776 -1.453 -0.383
H17 2.200 -2.444 0.967
H18 -1.481 0.142 -0.450
H19 -2.443 2.074 -1.570

SMILES: C=C[C@H](C)S/C=C\[N+](=O)[O-]

---

atom x y z
C1 2.664 -1.450 1.361
C2 1.560 -1.173 0.965
C3 0.252 -0.807 0.452
O4 -0.772 -1.248 0.922
C5 0.252 0.151 -0.720
C6 -1.165 0.517 -1.076
O7 -1.715 0.192 -2.100
C8 -1.916 1.381 -0.074
O9 -1.349 1.957 0.820
H10 3.628 -1.706 1.727
H11 0.736 -0.321 -1.574
H12 0.820 1.039 -0.440
H13 -2.997 1.465 -0.262

SMILES: C#CC(=O)CC(=O)C=O